**Bonds broken and formed (calculated, gas phase, 298.15 K, bond dissociation enthalpies in kcal/mol, machine-learned potential, ±0.5 kcal/mol)**

C=CN(C)CCC(C)=O + ClCl -> C=CN(C)CCl + CC(=O)CCl: ΔH -22.6 kcal/mol
  broken: C-C in C=CN(C)CCC(C)=O 74.7, Cl-Cl in ClCl 57.8
  formed: C-Cl in C=CN(C)CCl 78.9, C-Cl in CC(=O)CCl 76.2

C=CN(C)CCF + Cl -> FCCl + C=CN(C)C: ΔH 9.1 kcal/mol
  broken: C-C in C=CN(C)CCF 81.8, Cl-H in Cl 103.0
  formed: C-Cl in FCCl 84.9, C-H in C=CN(C)C 90.8

C=CN(C)CCO + BrBr -> C=CN(C)CBr + OCBr: ΔH -10.3 kcal/mol
  broken: C-C in C=CN(C)CCO 78.3, Br-Br in BrBr 46.0
  formed: C-Br in C=CN(C)CBr 65.9, C-Br in OCBr 68.7

C=CN(C)CO + Cl -> C=CN(C)CCl + O: ΔH -5.8 kcal/mol
  broken: C-O in C=CN(C)CO 88.7, Cl-H in Cl 103.0
  formed: C-Cl in C=CN(C)CCl 78.9, O-H in O 118.6

C=CN(C)COC + N -> C=CN(C)CN + CO: ΔH 3.5 kcal/mol
  broken: C-O in C=CN(C)COC 80.9, N-H in N 107.2
  formed: C-N in C=CN(C)CN 79.9, O-H in CO 104.7